## Bond strengths (calculated, gas phase, 298.15 K, ±0.02 eV)

### CC(=O)NCC(=O)N=Cc1ccc(F)cc1

bond	radicals formed	bond dissociation enthalpy (eV)
C-F	CC(=O)NCC(=O)N=Cc1cc[c]cc1 + fluorine atom, [F]	5.493
C-H	CC(=O)NCC(=O)N=Cc1c[c]c(F)cc1 + hydrogen atom, [H]	5.007
C-H	CC(=O)NCC(=O)N=Cc1[c]cc(F)cc1 + hydrogen atom, [H]	4.932
C-C	[CH]=NC(=O)CNC(C)=O + Fc1cc[c]cc1	4.772
N-H	CC(=O)[N]CC(=O)N=Cc1ccc(F)cc1 + hydrogen atom, [H]	4.711
C-H	CC(=O)NCC(=O)N=[C]c1ccc(F)cc1 + hydrogen atom, [H]	4.344
C-H	[CH2]C(=O)NCC(=O)N=Cc1ccc(F)cc1 + hydrogen atom, [H]	4.267
C-N	acetyl radical, C[C]=O + [NH]CC(=O)N=Cc1ccc(F)cc1	4.211
C-N	CC([NH])=O + [CH2]C(=O)N=Cc1ccc(F)cc1	3.961
C-C	methyl radical, [CH3] + O=[C]NCC(=O)N=Cc1ccc(F)cc1	3.860
C-N	CC(=O)NC[C]=O + [N]=Cc1ccc(F)cc1	3.526
C-H	CC(=O)N[CH]C(=O)N=Cc1ccc(F)cc1 + hydrogen atom, [H]	3.500
C-C	[CH2]NC(C)=O + O=[C]N=Cc1ccc(F)cc1	2.670

### CC(=O)OCC(=O)N=COC(F)(F)F

bond	radicals formed	bond dissociation enthalpy (eV)
C-F	CC(=O)OCC(=O)N=CO[C](F)F + fluorine atom, [F]	5.494
C-H	CC(=O)OCC(=O)N=[C]OC(F)(F)F + hydrogen atom, [H]	4.548
C-O	[CH]=NC(=O)COC(C)=O + [O]C(F)(F)F	4.539
C-O	acetyl radical, C[C]=O + [O]CC(=O)N=COC(F)(F)F	4.442
C-H	[CH2]C(=O)OCC(=O)N=COC(F)(F)F + hydrogen atom, [H]	4.285
C-C	methyl radical, [CH3] + O=[C]OCC(=O)N=COC(F)(F)F	4.202
C-H	CC(=O)O[CH]C(=O)N=COC(F)(F)F + hydrogen atom, [H]	3.946
C-O	CC(=O)OCC(=O)N=C[O] + F[C](F)F	3.917
C-N	CC(=O)OC[C]=O + [N]=COC(F)(F)F	3.706
C-O	CC([O])=O + [CH2]C(=O)N=COC(F)(F)F	3.568
C-C	[CH2]OC(C)=O + O=[C]N=COC(F)(F)F	3.331

### CC(=O)OCC(=O)N=Cc1ccc(N)cc1

bond	radicals formed	bond dissociation enthalpy (eV)
C-H	CC(=O)OCC(=O)N=Cc1[c]cc(N)cc1 + hydrogen atom, [H]	4.918
C-H	CC(=O)OCC(=O)N=Cc1c[c]c(N)cc1 + hydrogen atom, [H]	4.917
C-C	[CH]=NC(=O)COC(C)=O + Nc1cc[c]cc1	4.887
C-N	CC(=O)OCC(=O)N=Cc1cc[c]cc1 + amino radical, [NH2]	4.605
C-O	acetyl radical, C[C]=O + Nc1ccc(C=NC(=O)C[O])cc1	4.417
C-H	CC(=O)OCC(=O)N=[C]c1ccc(N)cc1 + hydrogen atom, [H]	4.359
C-H	[CH2]C(=O)OCC(=O)N=Cc1ccc(N)cc1 + hydrogen atom, [H]	4.284
C-C	methyl radical, [CH3] + Nc1ccc(C=NC(=O)CO[C]=O)cc1	4.156
N-H	CC(=O)OCC(=O)N=Cc1ccc([NH])cc1 + hydrogen atom, [H]	3.981
C-H	CC(=O)O[CH]C(=O)N=Cc1ccc(N)cc1 + hydrogen atom, [H]	3.951
C-O	CC([O])=O + [CH2]C(=O)N=Cc1ccc(N)cc1	3.583
C-N	CC(=O)OC[C]=O + [N]=Cc1ccc(N)cc1	3.510
C-C	[CH2]OC(C)=O + Nc1ccc(C=N[C]=O)cc1	2.861

### CC(C)(C)C=NC(=O)CCC#N

bond	radicals formed	bond dissociation enthalpy (eV)
C-C	[CH2]CC(=O)N=CC(C)(C)C + [C]#N	5.238
C-H	[CH2]C(C)(C)C=NC(=O)CCC#N + hydrogen atom, [H]	4.433
C-H	CC(C)(C)[C]=NC(=O)CCC#N + hydrogen atom, [H]	4.254
C-H	CC(C)(C)C=NC(=O)[CH]CC#N + hydrogen atom, [H]	4.107
C-H	CC(C)(C)C=NC(=O)C[CH]C#N + hydrogen atom, [H]	4.045
C-C	tert-butyl radical, C[C](C)C + [CH]=NC(=O)CCC#N	3.936
C-C	[CH2]C(=O)N=CC(C)(C)C + [CH2]C#N	3.401
C-N	CC(C)(C)C=[N] + N#CCC[C]=O	3.385
C-C	CC(C)(C)C=N[C]=O + [CH2]CC#N	3.230
C-C	methyl radical, [CH3] + C[C](C)C=NC(=O)CCC#N	3.154

### CC(C)(C)CC(=O)N=C[N+](=O)[O-]

bond	radicals formed	bond dissociation enthalpy (eV)
C-H	CC(C)(C)CC(=O)N=[C][N+](=O)[O-] + hydrogen atom, [H]	4.620
C-H	[CH2]C(C)(C)CC(=O)N=C[N+](=O)[O-] + hydrogen atom, [H]	4.462
C-H	CC(C)(C)[CH]C(=O)N=C[N+](=O)[O-] + hydrogen atom, [H]	4.078
C-C	methyl radical, [CH3] + C[C](C)CC(=O)N=C[N+](=O)[O-]	3.745
C-C	tert-butyl radical, C[C](C)C + [CH2]C(=O)N=C[N+](=O)[O-]	3.615
C-N	CC(C)(C)C[C]=O + [N]=C[N+](=O)[O-]	3.524
C-C	[CH2]C(C)(C)C + O=[C]N=C[N+](=O)[O-]	2.758
C-N	[CH]=NC(=O)CC(C)(C)C + O=[N+][O-]	2.457

### CC(C)C=NC(=O)CC(F)(F)F

bond	radicals formed	bond dissociation enthalpy (eV)
C-F	CC(C)C=NC(=O)C[C](F)F + fluorine atom, [F]	5.508
C-H	[CH2]C(C)C=NC(=O)CC(F)(F)F + hydrogen atom, [H]	4.441
C-H	CC(C)C=NC(=O)[CH]C(F)(F)F + hydrogen atom, [H]	4.297
C-H	CC(C)[C]=NC(=O)CC(F)(F)F + hydrogen atom, [H]	4.285
C-C	[CH2]C(=O)N=CC(C)C + F[C](F)F	4.022
C-C	isopropyl radical, C[CH]C + [CH]=NC(=O)CC(F)(F)F	4.010
C-H	C[C](C)C=NC(=O)CC(F)(F)F + hydrogen atom, [H]	3.576
C-N	CC(C)C=[N] + O=[C]CC(F)(F)F	3.360
C-C	methyl radical, [CH3] + C[CH]C=NC(=O)CC(F)(F)F	3.290
C-C	CC(C)C=N[C]=O + [CH2]C(F)(F)F	3.153